Isomers of C8H12N2O, computed (isolated molecules, 298.15 K, from a machine-learned potential, ±0.5 kcal/mol)

| isomer | enthalpy above the lowest of these (kcal/mol) |
| --- | --- |
| C=CO[C@H](C#N)/C=C/N(C)C | 62.6 |
| C=C(C)c1cc(N(C)C)no1 | 57.2 |
| CN(C)c1cncc(CO)c1 | 28.0 |
| CC(C)c1cnc(CO)nc1 | 11.2 |
| CCN1CC[C@H](C#N)CC1=O | 4.0 |
| CC(=O)N[C@H]1CC[C@@H](C#N)C1 | 0.0 |